Calculated reaction enthalpies from bond strengths (isolated molecules, 298.15 K, bond dissociation enthalpies in kcal/mol, ±0.6 kcal/mol)

N#CC(O)Cc1ccc(N)cc1 + hydrogen peroxide, OO → water, O + N#CC(O)(O)Cc1ccc(N)cc1
Broken: H-C in N#CC(O)Cc1ccc(N)cc1 87.1, O-O in hydrogen peroxide, OO 50.1
Formed: H-O in water, O 118.6, C-O in N#CC(O)(O)Cc1ccc(N)cc1 89.3
ΔH = 137.2 - 207.9 = -70.7 kcal/mol